Isomers, calculated (isolated molecules, 298.15 K):

C16H14BrN3O3 (±4 kJ/mol):

isomer: ΔH relative to the lowest isomer listed (kJ/mol)
O=C(O[C@@H]1Cc2ncnc(Br)c2CO1)c1ccc2c(c1)NCC2: 45.8
O=C(O[C@@]1(Br)CCCOC1)c1cncc2ccc3nc[nH]c3c12: 0.0

C9H18N2OS (±1 kJ/mol):

CN([C@@H]1CCCCS1)[C@H]1CNCO1: 12.4
CN([C@@H]1CNCO1)[C@@H]1CCCCS1: 0.0